Geometry and vibrations of C=Cc1ccc(C(C)=O)nc1F, C9H8FNO (calculated, isolated molecules, Å, at the energy minimum)

Harmonic vibrations (cm^-1): 48, 63, 104, 136, 153, 198, 220, 288, 324, 387, 428, 443, 518, 532, 588, 615, 652, 682, 692, 767, 800, 874, 942, 944, 976, 1000, 1020, 1046, 1055, 1106, 1144, 1198, 1290, 1299, 1331, 1351, 1404, 1436, 1456, 1466, 1475, 1501, 1610, 1642, 1679, 1756, 3058, 3130, 3156, 3173, 3193, 3197, 3228, 3251
Zero-point energy: 94.4 kcal/mol
Entropy at 298.15 K (vibrations below 60 cm^-1 counted as 60): 435.1 J/(mol K)
Rotational constants (GHz): 2.098, 0.572, 0.452

20
C9H8FNO
N -0.706 0.922 -0.533
H -4.538 1.030 0.057
H 3.182 0.597 -1.380
H -0.995 -1.886 1.282
C 1.464 -0.104 -0.255
C 0.583 0.875 -0.728
H -3.095 2.072 0.218
H 4.884 -0.567 -0.115
F 1.094 1.876 -1.450
C 3.844 -0.658 0.158
C 0.869 -1.125 0.483
C -0.498 -1.111 0.718
H 1.477 -1.938 0.855
C -3.485 1.136 -0.178
C 2.898 -0.029 -0.546
C -2.734 -0.022 0.410
O -3.274 -0.905 1.044
H 3.612 -1.261 1.024
H -3.333 1.170 -1.256
C -1.249 -0.069 0.191